Computed proton affinities of CC(=O)OC1CCOCC1 (isolated molecules, 298.15 K, from a machine-learned potential, ±0.5 kcal/mol)

ion formed	atom	proton affinity (kcal/mol)
CC(=[OH+])OC1CCOCC1	O	199.7